Distorted molecules, calculated positions (Å), relaxed positions (Å), forces (kcal/mol/Å, ±0.2) and work on the way back, half of force times distance (kcal/mol). Atoms in the order of the SMILES, hydrogens last

S[C@@H]1CCC=C[C@@H]1CCl

atom x y z x0 y0 z0 Fx Fy Fz work
S1 -1.341 -1.548 0.983 -1.341 -1.548 0.983 -0.5 0.0 -0.1 0.0
C2 0.150 -0.501 0.991 0.150 -0.501 0.991 0.6 0.0 0.1 0.0
C3 -0.143 0.926 1.447 -0.143 0.926 1.447 -0.3 0.0 -0.1 0.0
C4 -1.071 1.652 0.478 -1.071 1.652 0.478 0.9 -1.1 1.0 0.0
C5 -0.713 1.379 -0.952 -0.713 1.379 -0.952 38.2 -47.3 59.2 0.0
C6 0.160 0.441 -1.327 0.160 0.441 -1.327 0.9 -1.1 2.6 0.0
C7 0.885 -0.454 -0.354 0.885 -0.454 -0.354 -0.3 0.4 -0.1 0.0
C8 1.126 -1.810 -0.987 1.126 -1.810 -0.987 -0.1 -0.4 -0.6 0.0
Cl9 2.131 -2.849 0.063 2.131 -2.849 0.063 0.0 0.0 0.1 0.0
H10 -1.979 -0.914 -0.009 -1.979 -0.914 -0.009 0.2 -0.1 0.1 0.0
H11 0.787 -1.000 1.722 0.787 -1.000 1.722 -0.1 0.1 -0.2 0.0
H12 0.812 1.458 1.497 0.812 1.458 1.497 -0.1 -0.1 0.1 0.0
H13 -0.569 0.917 2.449 -0.569 0.917 2.449 0.0 0.0 0.2 0.0
H14 -2.109 1.354 0.655 -2.109 1.354 0.655 0.1 0.0 0.0 0.0
H15 -1.035 2.726 0.665 -1.035 2.726 0.665 -0.1 0.2 0.0 0.0
H16 -1.162 1.930 -1.652 -1.200 1.978 -1.713 -39.8 49.0 -62.0 3.8
H17 0.379 0.308 -2.380 0.379 0.308 -2.380 -0.1 0.0 -0.6 0.0
H18 1.871 -0.019 -0.150 1.871 -0.019 -0.150 0.2 0.1 0.1 0.0
H19 1.665 -1.703 -1.924 1.665 -1.703 -1.924 0.0 -0.1 0.1 0.0
H20 0.194 -2.343 -1.154 0.194 -2.343 -1.154 0.2 0.1 0.0 0.0

Sum of the work: 3.8 kcal/mol. Energy above the relaxed shape: 3.5 kcal/mol

C=NCCc1ccccc1

atom x y z x0 y0 z0 Fx Fy Fz work
C1 -0.922 2.168 1.372 -0.918 2.166 1.399 -18.9 -3.4 43.1 0.5
N2 0.078 2.411 0.682 0.108 2.408 0.695 41.3 14.0 -4.7 0.6
C3 0.028 2.132 -0.707 0.005 2.137 -0.726 -26.0 -1.9 -18.0 0.5
C4 0.937 1.005 -1.080 0.950 0.997 -1.116 33.5 -8.2 -35.0 0.9
C5 0.537 -0.308 -0.504 0.532 -0.317 -0.520 -4.0 -20.9 18.7 0.0
C6 -0.387 -1.161 -1.145 -0.391 -1.131 -1.179 16.2 58.0 -34.8 1.4
C7 -0.835 -2.324 -0.612 -0.816 -2.329 -0.616 -23.0 -13.2 -23.2 -0.1
C8 -0.354 -2.706 0.593 -0.322 -2.731 0.620 10.0 -24.3 34.0 0.9
C9 0.577 -1.928 1.250 0.595 -1.927 1.288 27.0 -2.8 57.9 1.3
C10 1.021 -0.716 0.754 1.017 -0.729 0.721 -5.8 10.1 -27.2 0.4
H11 -1.846 1.771 1.006 -1.853 1.788 0.976 -15.4 -6.6 -12.3 0.2
H12 -0.871 2.331 2.449 -0.877 2.338 2.469 -0.2 1.4 -3.1 0.0
H13 -0.991 1.876 -1.022 -1.022 1.884 -1.022 -3.9 -0.7 -1.1 0.1
H14 0.314 3.002 -1.269 0.305 3.042 -1.257 5.3 12.7 -2.8 0.2
H15 0.986 0.907 -2.198 0.964 0.922 -2.204 -7.3 4.3 19.4 0.1
H16 1.973 1.293 -0.814 1.956 1.257 -0.788 -10.7 -7.9 4.8 0.3
H17 -0.727 -0.815 -2.131 -0.773 -0.825 -2.145 -0.6 -7.4 9.1 0.0
H18 -1.559 -2.925 -1.157 -1.526 -2.951 -1.144 3.5 1.3 3.2 0.1
H19 -0.661 -3.639 1.039 -0.646 -3.665 1.058 -1.6 -1.2 1.3 0.0
H20 0.987 -2.246 2.262 0.985 -2.233 2.248 -15.7 5.5 -33.2 0.3
H21 1.732 -0.058 1.251 1.727 -0.103 1.244 -3.6 -8.9 3.9 0.2

Sum of the work: 7.7 kcal/mol. Energy above the relaxed shape: 7.6 kcal/mol

C#C[C@@H](O)/C=C/[N+](=O)[O-]

atom x y z x0 y0 z0 Fx Fy Fz work
C1 -2.550 -0.962 1.144 -2.706 -0.981 1.091 -161.8 -35.9 10.1 12.7
C2 -1.448 -0.562 1.188 -1.530 -0.719 1.072 -18.2 -18.3 -16.0 3.1
C3 -0.107 -0.396 1.016 -0.091 -0.426 1.066 74.9 -109.7 123.8 5.3
O4 0.695 -1.676 0.804 0.686 -1.578 0.807 21.5 208.4 -154.3 9.9
C5 0.225 0.532 0.111 0.221 0.613 0.033 35.9 146.3 -193.3 13.4
C6 1.064 0.268 -1.056 1.072 0.397 -0.959 -121.1 113.4 131.1 13.2
N7 1.303 1.404 -1.904 1.336 1.450 -1.930 -78.7 62.5 10.9 0.0
O8 1.989 1.155 -2.825 2.108 1.157 -2.833 65.1 -18.7 -63.5 4.1
O9 0.684 2.535 -1.839 0.790 2.535 -1.796 24.0 -60.4 25.1 1.8
H10 -3.689 -1.220 1.210 -3.744 -1.206 1.098 71.8 14.6 -4.6 -1.6
H11 0.116 0.004 2.028 0.171 -0.006 2.044 24.1 -1.1 -2.9 0.6
H12 0.544 -2.292 1.355 0.340 -2.299 1.337 -52.8 -150.4 151.9 4.5
H13 -0.496 1.671 0.142 -0.274 1.569 0.118 61.1 -86.3 -5.9 11.3
H14 1.768 -0.436 -1.016 1.619 -0.507 -1.152 54.2 -64.2 -12.4 -0.9

Sum of the work: 77.4 kcal/mol. Energy above the relaxed shape: 85.3 kcal/mol

C=C[C@@H](S/C=C/C(=C)C)[C@@H]1CO1

atom x y z x0 y0 z0 Fx Fy Fz work
C1 1.850 1.170 -2.065 1.835 1.189 -2.052 -15.9 35.1 29.3 0.6
C2 0.872 0.358 -2.420 0.858 0.370 -2.442 -21.5 -15.9 -20.2 0.3
C3 -0.611 0.553 -2.129 -0.594 0.556 -2.127 30.1 -2.0 5.3 0.3
S4 -1.285 -0.907 -1.315 -1.283 -0.927 -1.311 -15.1 -11.6 -6.6 0.1
C5 -0.268 -1.037 0.066 -0.252 -1.024 0.097 37.8 8.2 18.7 0.6
C6 -0.679 -1.488 1.265 -0.687 -1.492 1.277 -10.4 -9.5 11.3 0.1
C7 0.196 -1.733 2.446 0.168 -1.704 2.439 -26.9 7.9 -6.1 0.5
C8 -0.327 -2.213 3.584 -0.361 -2.189 3.573 -48.9 6.3 -39.9 1.1
C9 1.618 -1.378 2.368 1.626 -1.364 2.333 12.6 -1.8 -73.7 1.3
C10 -0.910 1.746 -1.300 -0.898 1.775 -1.307 4.9 27.7 24.8 0.3
C11 -2.107 2.559 -1.547 -2.107 2.554 -1.542 -8.5 -3.0 21.1 0.1
O12 -0.869 3.042 -1.966 -0.832 3.025 -1.998 25.2 -7.1 -10.0 0.7
H13 1.639 2.089 -1.457 1.636 2.086 -1.483 7.7 -22.5 -16.5 0.2
H14 2.851 0.961 -2.333 2.861 0.988 -2.324 18.1 -1.9 -4.4 0.0
H15 1.098 -0.518 -3.048 1.093 -0.511 -3.029 -3.1 8.0 9.2 0.1
H16 -1.149 0.604 -3.061 -1.161 0.610 -3.060 -5.6 1.1 -9.7 0.0
H17 0.805 -0.755 -0.064 0.785 -0.752 -0.059 -22.5 -6.8 -1.3 0.2
H18 -1.754 -1.723 1.388 -1.736 -1.744 1.392 16.1 1.9 0.7 0.1
H19 -1.406 -2.418 3.649 -1.412 -2.430 3.639 14.3 -0.2 -0.8 0.0
H20 0.235 -2.342 4.436 0.248 -2.351 4.452 27.9 -7.2 38.6 0.5
H21 1.789 -0.344 2.050 1.764 -0.312 2.079 -4.5 -1.5 3.3 0.1
H22 2.161 -1.556 3.230 2.133 -1.559 3.274 18.9 -8.5 42.5 0.7
H23 2.088 -1.997 1.551 2.108 -1.952 1.551 -6.0 12.0 16.0 0.2
H24 -0.442 1.768 -0.279 -0.465 1.790 -0.312 -13.8 -1.7 -25.1 0.6
H25 -2.780 2.241 -2.323 -2.785 2.244 -2.328 -6.1 -0.2 -4.6 0.0
H26 -2.525 3.146 -0.732 -2.542 3.125 -0.733 -4.8 -6.8 -2.1 0.1

Sum of the work: 9.0 kcal/mol. Energy above the relaxed shape: 9.0 kcal/mol

CC/C=N/OC(=O)Cc1ccccc1

atom x y z x0 y0 z0 Fx Fy Fz work
C1 0.613 2.612 1.267 0.605 2.610 1.308 -0.8 3.9 14.8 0.3
C2 -0.440 2.163 2.302 -0.408 2.168 2.350 9.1 94.7 21.6 0.9
C3 -0.585 0.790 2.473 -0.576 0.689 2.461 -1.1 -159.4 -7.7 8.1
N4 0.119 -0.105 1.842 0.127 -0.089 1.741 19.9 28.2 -29.0 1.8
O5 -0.224 -1.463 2.056 -0.222 -1.431 2.037 -16.0 11.8 19.1 0.0
C6 0.357 -2.417 1.188 0.360 -2.347 1.207 40.0 160.1 -8.0 5.6
O7 0.085 -3.504 1.352 0.110 -3.502 1.406 -32.7 -129.9 17.3 -0.1
C8 1.265 -1.826 0.120 1.236 -1.844 0.088 -28.8 -53.6 -5.4 1.0
C9 0.456 -1.277 -0.981 0.427 -1.212 -1.021 38.3 90.6 -8.1 2.6
C10 0.834 -0.003 -1.532 0.823 -0.001 -1.581 -63.4 -51.4 -18.4 0.7
C11 0.074 0.556 -2.541 0.097 0.570 -2.620 48.4 39.0 -18.4 1.6
C12 -1.007 -0.048 -3.090 -1.042 -0.064 -3.106 -74.0 -35.6 -15.2 1.7
C13 -1.491 -1.246 -2.520 -1.445 -1.273 -2.549 60.3 19.6 14.5 0.9
C14 -0.672 -1.797 -1.453 -0.713 -1.845 -1.515 -104.0 -61.2 -41.3 4.9
H15 0.646 3.724 1.238 0.664 3.697 1.279 3.1 -19.1 0.9 0.3
H16 0.318 2.242 0.289 0.325 2.250 0.319 4.3 -0.6 -2.6 0.0
H17 1.608 2.187 1.549 1.594 2.217 1.535 -18.3 10.8 -8.6 0.4
H18 -0.121 2.540 3.341 -0.137 2.547 3.339 -13.8 -1.4 -30.6 0.1
H19 -1.467 2.606 2.100 -1.391 2.593 2.132 28.5 -8.0 5.0 1.2
H20 -1.293 0.274 3.108 -1.305 0.280 3.155 -15.9 18.1 12.1 0.4
H21 1.793 -2.675 -0.273 1.767 -2.720 -0.281 10.9 -11.0 -0.9 0.1
H22 1.943 -1.127 0.468 1.955 -1.125 0.471 25.0 30.7 20.7 0.2
H23 1.633 0.546 -1.237 1.700 0.501 -1.194 56.8 26.1 28.3 1.9
H24 0.471 1.464 -3.055 0.417 1.510 -3.047 -10.1 -13.5 17.1 0.0
H25 -1.614 0.387 -3.918 -1.610 0.380 -3.910 20.2 -4.3 16.0 0.1
H26 -2.330 -1.758 -2.969 -2.329 -1.772 -2.920 -0.7 -2.7 9.3 0.2
H27 -1.083 -2.758 -1.057 -1.030 -2.788 -1.086 14.7 17.9 -2.4 0.2

Sum of the work: 35.1 kcal/mol. Energy above the relaxed shape: 34.6 kcal/mol

O=[N+]([O-])C#[N+][O-]

atom x y z x0 y0 z0 Fx Fy Fz work
O1 -0.074 -1.356 1.040 -0.073 -1.350 1.040 -2.2 6.7 1.8 0.0
N2 -0.265 -0.152 1.032 -0.256 -0.146 1.014 5.0 13.1 -10.7 0.2
O3 -0.722 0.542 1.925 -0.709 0.547 1.907 4.3 -7.7 -9.7 0.1
C4 0.116 0.548 -0.211 0.103 0.545 -0.187 -34.5 16.2 153.9 2.0
N5 0.353 0.252 -1.278 0.339 0.242 -1.310 24.9 -23.5 -137.8 2.1
O6 0.581 0.165 -2.442 0.596 0.161 -2.463 2.6 -4.8 2.6 0.0

Sum of the work: 4.5 kcal/mol. Energy above the relaxed shape: 4.3 kcal/mol